Electron affinities of radicals (calculated, gas phase, 298.15 K, from a machine-learned potential, ±0.5 kcal/mol)

radical: anion | electron affinity (kcal/mol)
COC1(Cl)CCC[N]C1: COC1(Cl)CCC[N-]C1 | 31.2